Calculated acidities (gas phase, 298.15 K, ±0.02 eV):

CS(=O)(=O)COC(=O)CBr:

ion formed	atom	deprotonation enthalpy (eV)
CS(=O)(=O)COC(=O)[CH-]Br	C	14.835
[CH2-]S(=O)(=O)COC(=O)CBr	C	15.451
CS(=O)(=O)[CH-]OC(=O)CBr	C	15.513

CS(=O)(=O)COC(=O)CC(=O)O:

ion formed	atom	deprotonation enthalpy (eV)
CS(=O)(=O)COC(=O)CC(=O)[O-]	O	14.049
CS(=O)(=O)COC(=O)[CH-]C(=O)O	C	14.366
[CH2-]S(=O)(=O)COC(=O)CC(=O)O	C	15.077
CS(=O)(=O)[CH-]OC(=O)CC(=O)O	C	15.251

CS(=O)(=O)COC(=O)CC(F)F:

ion formed	atom	deprotonation enthalpy (eV)
CS(=O)(=O)COC(=O)[CH-]C(F)F	C	14.579
[CH2-]S(=O)(=O)COC(=O)CC(F)F	C	15.407
CS(=O)(=O)[CH-]OC(=O)CC(F)F	C	15.501